# Calculated conformers (gas phase, atoms numbered as in the SMILES, hydrogens last, from a machine-learned potential, ±0.4 kJ/mol)

## CNCOc1cc(/N=C/n2cnnn2)cc([C@H](/C=N\O)CS)c1

conformer: shape | ΔE (kJ/mol)
1: C1-N2-C3-O4 -56°; N2-C3-O4-C5 -69°; C3-O4-C5-C6 -14°; C6-C7-N8-C9 142°; N8-C9-N10-C11 -2° | 0.0
2: C1-N2-C3-O4 -62°; N2-C3-O4-C5 178°; C3-O4-C5-C6 -179°; C6-C7-N8-C9 42°; N8-C9-N10-C11 2° | 2.9
3: C1-N2-C3-O4 -63°; N2-C3-O4-C5 172°; C3-O4-C5-C6 -74°; C6-C7-N8-C9 44°; N8-C9-N10-C11 1° | 5.9
4: C1-N2-C3-O4 177°; N2-C3-O4-C5 -75°; C3-O4-C5-C6 8°; C6-C7-N8-C9 42°; N8-C9-N10-C11 1° | 7.2

## CNCOc1cc(/N=C\n2cnnn2)cc([C@H](/C=N/O)CS)c1

1: C1-N2-C3-O4 62°; N2-C3-O4-C5 -179°; C3-O4-C5-C6 -180°; C6-C7-N8-C9 -92°; N8-C9-N10-C11 0° | 0.0
2: C1-N2-C3-O4 -57°; N2-C3-O4-C5 -69°; C3-O4-C5-C6 -13°; C6-C7-N8-C9 -92°; N8-C9-N10-C11 1° | 1.6
3: C1-N2-C3-O4 -57°; N2-C3-O4-C5 -69°; C3-O4-C5-C6 -13°; C6-C7-N8-C9 -97°; N8-C9-N10-C11 4° | 6.3
4: C1-N2-C3-O4 -62°; N2-C3-O4-C5 175°; C3-O4-C5-C6 -176°; C6-C7-N8-C9 94°; N8-C9-N10-C11 -2° | 6.8
5: C1-N2-C3-O4 62°; N2-C3-O4-C5 -178°; C3-O4-C5-C6 179°; C6-C7-N8-C9 88°; N8-C9-N10-C11 4° | 9.6